# Vibrations (computed, gas phase, harmonic)

## C=C[C@H](C#CC)OC/C=C\S(C)(=O)=O, C10H14O3S

Vibrational wavenumbers, cm⁻¹: 23, 41, 61, 73, 82, 85, 116, 132, 155, 188, 211, 233, 264, 277, 308, 340, 345, 396, 401, 440, 458, 526, 541, 586, 603, 646, 718, 760, 819, 823, 958, 960, 981, 985, 989, 998, 1016, 1021, 1056, 1062, 1076, 1091, 1108, 1172, 1188, 1226, 1286, 1315, 1328, 1356, 1366, 1375, 1379, 1416, 1431, 1450, 1455, 1461, 1489, 1494, 1541, 1678, 1697, 2312, 2976, 3013, 3047, 3055, 3113, 3124, 3128, 3153, 3162, 3165, 3175, 3179, 3200, 3248
Zero-point energy: 140.2 kcal/mol
Entropy at 298.15 K (vibrations below 60 cm^-1 counted as 60): 541.9 J/(mol K)
Rotational constants (GHz): 0.897, 0.412, 0.340

## C=C[C@H](C#CC)OC/C=C\c1ccccc1, C15H16O

Vibrational wavenumbers, cm⁻¹: 25, 34, 51, 65, 75, 83, 108, 129, 158, 167, 218, 266, 268, 320, 348, 386, 413, 418, 441, 470, 519, 554, 606, 626, 654, 671, 714, 747, 784, 819, 834, 868, 945, 954, 958, 994, 997, 1002, 1012, 1015, 1019, 1023, 1050, 1056, 1059, 1076, 1088, 1106, 1116, 1171, 1186, 1202, 1215, 1250, 1286, 1315, 1327, 1329, 1362, 1373, 1404, 1418, 1447, 1452, 1480, 1490, 1492, 1528, 1532, 1622, 1650, 1694, 1697, 2312, 2965, 2996, 3046, 3060, 3119, 3124, 3146, 3152, 3172, 3176, 3178, 3178, 3190, 3201, 3206, 3247
Zero-point energy: 166.8 kcal/mol
Entropy at 298.15 K (vibrations below 60 cm^-1 counted as 60): 542.2 J/(mol K)
Rotational constants (GHz): 0.760, 0.354, 0.269